Binding of pairs of molecules, computed (isolated molecules, best geometry found, against the relaxed molecules far apart, from a machine-learned potential, ±0.004 eV)

pair: binding energy (eV)
- Br[C@@H]1COCO1 with C (methane): 0.070